Conformers, computed (isolated molecules, atoms numbered as in the SMILES, hydrogens last, ±0.1 kcal/mol):

**CC[C@H]1CNCC[C@H]1OC(=O)[C@H]1CC[C@H]2CNCCN[C@H]2CC1**

conformer	shape	energy above the lowest (kcal/mol)
1	C1-C2-C3-C4 180°; C7-C8-O9-C10 -85°; C8-O9-C10-O11 -1°; O9-C10-C12-C13 -74°; C2 on C3 equatorial; O9 on C8 axial	0.00
2	C1-C2-C3-C4 -179°; C7-C8-O9-C10 -84°; C8-O9-C10-O11 2°; O9-C10-C12-C13 104°; C2 on C3 equatorial; O9 on C8 axial	0.06
3	C1-C2-C3-C4 67°; C7-C8-O9-C10 -83°; C8-O9-C10-O11 0°; O9-C10-C12-C13 -70°; C2 on C3 equatorial; O9 on C8 axial	0.65
4	C1-C2-C3-C4 73°; C7-C8-O9-C10 -81°; C8-O9-C10-O11 -4°; O9-C10-C12-C13 149°; C2 on C3 axial; O9 on C8 equatorial	0.87
5	C1-C2-C3-C4 76°; C7-C8-O9-C10 -156°; C8-O9-C10-O11 3°; O9-C10-C12-C13 -56°; C2 on C3 axial; O9 on C8 equatorial	1.58

**CC[C@H]1CNCC[C@H]1OC(=O)[C@H]1CC[C@@H]2CNCCN[C@@H]2CC1**

conformer	shape	energy above the lowest (kcal/mol)
1	C1-C2-C3-C4 68°; C7-C8-O9-C10 -83°; C8-O9-C10-O11 -3°; O9-C10-C12-C13 165°; C2 on C3 equatorial; O9 on C8 axial	0.00
2	C1-C2-C3-C4 -179°; C7-C8-O9-C10 -87°; C8-O9-C10-O11 0°; O9-C10-C12-C13 -93°; C2 on C3 equatorial; O9 on C8 axial	0.06
3	C1-C2-C3-C4 -179°; C7-C8-O9-C10 -88°; C8-O9-C10-O11 0°; O9-C10-C12-C13 -73°; C2 on C3 equatorial; O9 on C8 axial	0.18
4	C1-C2-C3-C4 68°; C7-C8-O9-C10 -82°; C8-O9-C10-O11 -2°; O9-C10-C12-C13 150°; C2 on C3 equatorial; O9 on C8 axial	0.36
5	C1-C2-C3-C4 66°; C7-C8-O9-C10 -134°; C8-O9-C10-O11 -1°; O9-C10-C12-C13 -62°; C2 on C3 equatorial; O9 on C8 axial	1.32

**CC[C@H]1CNCN(C)C1**

conformer	shape	energy above the lowest (kcal/mol)
1	C1-C2-C3-C4 175°; C2 on C3 equatorial; C8 on N7 equatorial	0.00
2	C1-C2-C3-C4 63°; C2 on C3 equatorial; C8 on N7 equatorial	0.05
3	C1-C2-C3-C4 173°; C2 on C3 axial; C8 on N7 equatorial	0.90
4	C1-C2-C3-C4 63°; C2 on C3 axial; C8 on N7 equatorial	1.08
5	C1-C2-C3-C4 175°; C2 on C3 equatorial; C8 on N7 axial	2.83